# Bonds broken and formed (computed, isolated molecules, 298.15 K, bond dissociation enthalpies in kJ/mol, from a machine-learned potential, ±2 kJ/mol)

COC(=O)N1CCOC(C=O)C1 + C (methane) -> CC (ethane) + O=CC1CN(C(=O)O)CCO1: ΔH -33 kJ/mol
  broken: C-O in COC(=O)N1CCOC(C=O)C1 362, C-H in C (methane) 438
  formed: C-C in CC (ethane) 377, O-H in O=CC1CN(C(=O)O)CCO1 456

O=C(O)CC(=O)Nc1cccc(C(F)(F)F)c1 + [H][H] (hydrogen) -> CC(=O)Nc1cccc(C(F)(F)F)c1 + O=CO (formic acid): ΔH -13 kJ/mol
  broken: C-C in O=C(O)CC(=O)Nc1cccc(C(F)(F)F)c1 374, H-H in [H][H] (hydrogen) 435
  formed: C-H in CC(=O)Nc1cccc(C(F)(F)F)c1 410, C-H in O=CO (formic acid) 412

CC(C)(C)c1cccc(Cl)c1Br + N (ammonia) -> CC(C)(C)c1cccc(Cl)c1N + Br (hydrogen bromide): ΔH -26 kJ/mol
  broken: C-Br in CC(C)(C)c1cccc(Cl)c1Br 313, N-H in N (ammonia) 449
  formed: C-N in CC(C)(C)c1cccc(Cl)c1N 423, Br-H in Br (hydrogen bromide) 365

CC(C)(C)c1ccc(C(N)=O)s1 + S (hydrogen sulfide) -> CC(C)(C)S + NC(=O)c1cccs1 (2-carbamoylthiophene): ΔH 23 kJ/mol
  broken: C-C in CC(C)(C)c1ccc(C(N)=O)s1 440, S-H in S (hydrogen sulfide) 380
  formed: C-S in CC(C)(C)S 305, C-H in NC(=O)c1cccs1 (2-carbamoylthiophene) 492